## Geometry and vibrations (computed, gas phase, Å, at the energy minimum)

### CN(C)c1nccc(/C=N\[C@@H]2CNC[C@@H]3NCCCCC[C@@H]32)n1, C17H28N6

51
CN(C)c1nccc(/C=N\[C@@H]2CNC[C@@H]3NCCCCC[C@@H]32)n1
H -2.0930 -1.8832 2.9810
H -2.8605 2.0698 1.9808
H -1.3082 -1.3158 0.6828
H -1.0178 -0.6576 3.6368
C -1.5684 -1.2697 -2.3066
N 0.0799 1.3636 -4.2028
C -0.0858 2.4122 -1.6796
H -1.6851 -1.7874 -4.8953
N 0.2453 -2.1804 1.8391
H -3.2687 -0.2195 1.8338
C 1.0575 0.7616 2.2507
C -0.1266 3.0274 -0.3258
H 0.0565 -1.8292 -4.5691
C -0.6756 -1.0866 1.5604
H -1.6746 0.9575 0.1301
C 0.4872 3.1700 -2.6979
H -0.6435 -0.4611 -5.4466
H -0.3020 -3.0040 2.0504
C -2.0573 1.3674 2.2028
H 2.1552 -0.7102 0.0729
H -1.5200 1.7645 3.0656
H -0.7562 -1.7441 -1.7476
H -2.2168 -2.0450 -2.7083
C 0.0143 0.2472 1.2350
C 0.5576 2.5733 -3.9492
N -0.5686 1.1868 -1.8994
H 2.5943 0.3278 3.6476
H 3.2098 -2.0818 0.1940
H 1.6596 1.5153 1.7372
H 3.8072 -0.3866 1.7988
N -0.5399 2.6065 0.8012
C -1.1099 1.2845 1.0064
H 1.3951 -0.9394 3.5202
H 0.2850 4.0368 -0.3258
H 1.0212 3.0844 -4.7841
H 0.8767 4.1595 -2.5157
H 3.3559 -1.8618 2.6200
H 0.5391 1.3052 3.0427
H 0.4899 0.1388 0.2618
H 1.6167 -3.5036 1.0930
H -2.1335 -0.6478 -1.6195
C -0.4991 0.7291 -3.1621
C 1.2267 -2.5222 0.8166
H 0.7739 -2.6311 -0.1818
C -0.8177 -1.1765 -4.6526
N -1.0758 -0.4756 -3.4112
C 2.4065 -1.5531 0.7140
N -2.6395 0.0820 2.5687
C 2.9541 -1.0268 2.0397
C -1.6094 -0.9290 2.7595
C 1.9884 -0.2421 2.9374

Vibrational wavenumbers, cm⁻¹: 5, 26, 53, 65, 69, 85, 98, 113, 124, 138, 152, 167, 193, 203, 217, 246, 269, 279, 286, 311, 317, 339, 377, 384, 398, 427, 441, 459, 478, 506, 537, 558, 566, 567, 592, 615, 694, 716, 736, 761, 787, 797, 803, 807, 825, 827, 859, 887, 896, 921, 944, 947, 965, 980, 992, 1002, 1002, 1010, 1031, 1051, 1054, 1080, 1088, 1089, 1114, 1126, 1133, 1141, 1162, 1170, 1174, 1182, 1189, 1198, 1218, 1222, 1245, 1246, 1249, 1276, 1294, 1300, 1313, 1322, 1325, 1326, 1345, 1351, 1360, 1370, 1382, 1387, 1397, 1399, 1405, 1412, 1420, 1428, 1438, 1443, 1452, 1482, 1484, 1484, 1484, 1489, 1495, 1496, 1497, 1500, 1503, 1509, 1512, 1515, 1520, 1577, 1598, 1625, 1689, 2888, 2930, 3010, 3012, 3014, 3025, 3030, 3035, 3038, 3043, 3050, 3051, 3056, 3068, 3078, 3083, 3083, 3097, 3100, 3103, 3109, 3130, 3153, 3169, 3181, 3219, 3502, 3525
Zero-point energy: 283.6 kcal/mol
Entropy at 298.15 K (vibrations below 60 cm^-1 counted as 60): 640.3 J/(mol K)
Rotational constants (GHz): 0.358, 0.186, 0.172

### CN(C)c1nccc(OCP(C)C)n1, C9H16N3OP

30
CN(C)c1nccc(OCP(C)C)n1
C -1.9998 0.4704 -1.3691
C 1.2006 -2.7135 0.0442
H -0.3451 0.9531 3.8912
H -1.9911 1.3490 -4.2963
C -1.0342 1.4851 -3.7935
H 0.3290 -2.7508 -1.9369
C 0.4099 1.9690 -1.4487
H 1.8498 -3.5668 -0.1068
C 0.3753 -2.2801 -0.9689
H 0.8958 1.0228 -1.6889
H -0.4823 2.2582 -4.3267
H 1.1800 -0.5436 4.5992
H -1.0774 0.8532 2.2821
C -0.1452 0.8049 2.8325
N -0.3689 -0.5576 0.5088
H 0.4233 2.1113 -0.3699
O -1.2113 -0.7017 -1.6299
H 0.9702 2.7804 -1.9127
P -1.3159 2.0373 -2.0660
H 1.6603 -1.9250 3.5928
C -0.4049 -1.1597 -0.6605
H 2.4536 -0.3632 3.3770
H -0.4728 0.5521 -3.8322
C 1.5027 -0.8530 3.6078
N 0.4684 -0.4946 2.6584
H -2.9585 0.2870 -1.8530
C 0.4654 -1.0856 1.4311
H -2.1568 0.5842 -0.2994
N 1.2733 -2.1365 1.2492
H 0.5065 1.6138 2.4849

Vibrational wavenumbers, cm⁻¹: 34, 43, 54, 69, 103, 112, 134, 155, 179, 197, 217, 227, 238, 251, 270, 317, 368, 394, 461, 503, 526, 568, 618, 668, 719, 722, 733, 741, 785, 798, 816, 841, 904, 922, 956, 971, 994, 1003, 1021, 1067, 1087, 1101, 1131, 1173, 1242, 1265, 1278, 1302, 1315, 1317, 1331, 1357, 1385, 1443, 1446, 1450, 1460, 1471, 1477, 1482, 1490, 1492, 1500, 1512, 1515, 1575, 1613, 1638, 3000, 3011, 3032, 3034, 3069, 3102, 3105, 3118, 3125, 3126, 3135, 3139, 3169, 3172, 3175, 3238
Zero-point energy: 156.2 kcal/mol
Entropy at 298.15 K (vibrations below 60 cm^-1 counted as 60): 533.4 J/(mol K)
Rotational constants (GHz): 1.070, 0.375, 0.311